Conformers, computed (isolated molecules, atoms numbered as in the SMILES, hydrogens last, ±0.1 kcal/mol)

O=CC[C@H](Cl)Cc1cccs1:

conformer: shape | relative energy (kcal/mol)
- 1: O1-C2-C3-C4 5°; C2-C3-C4-Cl5 -173°; C3-C4-C6-C7 44°; C4-C6-C7-C8 -107° | 0.00
- 2: O1-C2-C3-C4 5°; C2-C3-C4-Cl5 -172°; C3-C4-C6-C7 49°; C4-C6-C7-C8 80° | 0.12
- 3: O1-C2-C3-C4 -15°; C2-C3-C4-Cl5 -73°; C3-C4-C6-C7 -63°; C4-C6-C7-C8 109° | 0.82
- 4: O1-C2-C3-C4 92°; C2-C3-C4-Cl5 60°; C3-C4-C6-C7 -64°; C4-C6-C7-C8 96° | 1.03
- 5: O1-C2-C3-C4 4°; C2-C3-C4-Cl5 -166°; C3-C4-C6-C7 -170°; C4-C6-C7-C8 79° | 1.26

CO[C@]1(N(O)CO)NC[C@H]1F:

- 1: C1-O2-C3-N4 108°; O2-C3-N4-O5 -72°; C3-N4-O5-H15 88°; C3-N4-C6-O7 -72°; N4-C6-O7-H18 64°; hydrogen bond O5-H···O7 2.08 Å; hydrogen bond O7-H···O2 2.04 Å | 0.00
- 2: C1-O2-C3-N4 167°; O2-C3-N4-O5 -177°; C3-N4-O5-H15 -101°; C3-N4-C6-O7 -63°; N4-C6-O7-H18 -71° | 0.75
- 3: C1-O2-C3-N4 177°; O2-C3-N4-O5 -69°; C3-N4-O5-H15 -129°; C3-N4-C6-O7 172°; N4-C6-O7-H18 81° | 2.58
- 4: C1-O2-C3-N4 165°; O2-C3-N4-O5 -64°; C3-N4-O5-H15 78°; C3-N4-C6-O7 64°; N4-C6-O7-H18 69° | 2.92
- 5: C1-O2-C3-N4 -177°; O2-C3-N4-O5 53°; C3-N4-O5-H15 -46°; C3-N4-C6-O7 -87°; N4-C6-O7-H18 -56°; hydrogen bond O5-H···O2 2.06 Å; hydrogen bond N8-H···O7 2.20 Å | 3.31

CO[C@]1(N(O)CO)NC[C@@H]1F:

- 1: C1-O2-C3-N4 165°; O2-C3-N4-O5 -74°; C3-N4-O5-H15 81°; C3-N4-C6-O7 -73°; N4-C6-O7-H18 62°; hydrogen bond O5-H···O7 2.17 Å; hydrogen bond O7-H···O2 1.98 Å | 0.00
- 2: C1-O2-C3-N4 -55°; O2-C3-N4-O5 -176°; C3-N4-O5-H15 47°; C3-N4-C6-O7 175°; N4-C6-O7-H18 52°; hydrogen bond O5-H···N8 2.18 Å | 2.38
- 3: C1-O2-C3-N4 -52°; O2-C3-N4-O5 -68°; C3-N4-O5-H15 107°; C3-N4-C6-O7 55°; N4-C6-O7-H18 -20°; hydrogen bond O7-H···N8 1.96 Å | 3.08
- 4: C1-O2-C3-N4 71°; O2-C3-N4-O5 176°; C3-N4-O5-H15 133°; C3-N4-C6-O7 -81°; N4-C6-O7-H18 67°; hydrogen bond O7-H···O2 2.11 Å | 4.70
- 5: C1-O2-C3-N4 175°; O2-C3-N4-O5 -176°; C3-N4-O5-H15 87°; C3-N4-C6-O7 -64°; N4-C6-O7-H18 79°; hydrogen bond O5-H···O7 2.19 Å | 4.81

C#C/C=C/[C@H](C#C)C=O:

- 1: C3-C4-C5-C6 7°; C4-C5-C8-O9 -97° | 0.00
- 2: C3-C4-C5-C6 -6°; C4-C5-C8-O9 -17° | 0.61
- 3: C3-C4-C5-C6 -133°; C4-C5-C8-O9 -110° | 1.29
- 4: C3-C4-C5-C6 -118°; C4-C5-C8-O9 -7° | 1.50
- 5: C3-C4-C5-C6 147°; C4-C5-C8-O9 -105° | 1.84

C#C/C=C\[C@H](C#C)C=O:

- 1: C3-C4-C5-C6 -116°; C4-C5-C8-O9 -5° | 0.00
- 2: C3-C4-C5-C6 -130°; C4-C5-C8-O9 -115° | 0.52
- 3: C3-C4-C5-C6 51°; C4-C5-C8-O9 -110° | 2.23

OCc1cc(C(F)(F)F)n[nH]1:

- 1: H12-O1-C2-C3 68°; O1-C2-C3-C4 -144°; C4-C5-C6-F7 4° | 0.00
- 2: H12-O1-C2-C3 172°; O1-C2-C3-C4 167°; C4-C5-C6-F7 -135° | 0.23
- 3: H12-O1-C2-C3 178°; O1-C2-C3-C4 179°; C4-C5-C6-F7 0° | 0.23
- 4: H12-O1-C2-C3 -170°; O1-C2-C3-C4 -165°; C4-C5-C6-F7 150° | 0.27
- 5: H12-O1-C2-C3 -53°; O1-C2-C3-C4 -41°; C4-C5-C6-F7 -2° | 1.86